Reaction energies (calculated, gas phase, 298.15 K, machine-learned potential, ±0.03 eV)

{"reaction": "COc1nc(C(C)=O)c[nH]1 + nitric acid, O[N+](=O)[O-] -> COc1nc(C(C)=O)c([N+](=O)[O-])[nH]1 + water, O", "reaction_enthalpy_ev": -0.928, "gibbs_energy_of_reaction_ev": -0.866}
{"reaction": "COc1nc(C(C)=O)c[nH]1 + methylamine, CN -> CN=C(C)c1c[nH]c(OC)n1 + water, O", "reaction_enthalpy_ev": 0.019, "gibbs_energy_of_reaction_ev": 0.069}
{"reaction": "COc1nc(C(C)=O)c[nH]1 + methanol, CO -> COc1nc(C(C)(O)OC)c[nH]1", "reaction_enthalpy_ev": -0.240, "gibbs_energy_of_reaction_ev": 0.352}
{"reaction": "COc1nc(C(C)=O)c[nH]1 + hydroxylamine, NO -> COc1nc(C(C)=NO)c[nH]1 + water, O", "reaction_enthalpy_ev": -0.455, "gibbs_energy_of_reaction_ev": -0.359}
{"reaction": "COc1nc(C(C)=O)c[nH]1 + chlorine, ClCl -> CC(=O)c1c[nH]c(OCCl)n1 + hydrogen chloride, Cl", "reaction_enthalpy_ev": -1.236, "gibbs_energy_of_reaction_ev": -1.202}
{"reaction": "COc1nc(C(C)=O)c[nH]1 + methane, C -> acetaldehyde, CC=O + COc1nc(C)c[nH]1", "reaction_enthalpy_ev": 0.511, "gibbs_energy_of_reaction_ev": 0.417}
{"reaction": "COc1nc(C(C)=O)c[nH]1 + chlorine, ClCl -> COc1nc(C(C)=O)c(Cl)[nH]1 + hydrogen chloride, Cl", "reaction_enthalpy_ev": -1.064, "gibbs_energy_of_reaction_ev": -1.043}
{"reaction": "COc1nc(C(C)=O)c[nH]1 + methane, C -> ethane, CC + COc1nc(C=O)c[nH]1", "reaction_enthalpy_ev": 0.440, "gibbs_energy_of_reaction_ev": 0.421}
{"reaction": "C=Cc1cccc(CCCO)c1 -> C=Cc1cccc(CCC=O)c1 + hydrogen, [H][H]", "reaction_enthalpy_ev": 0.741, "gibbs_energy_of_reaction_ev": 0.364}
{"reaction": "C=Cc1cccc(CCCO)c1 + hydrogen bromide, Br -> OCCCc1cccc(CCBr)c1", "reaction_enthalpy_ev": -0.654, "gibbs_energy_of_reaction_ev": -0.192}
{"reaction": "C=Cc1cccc(CCCO)c1 + bromine, BrBr -> OCCCc1cccc(C(Br)CBr)c1", "reaction_enthalpy_ev": -1.164, "gibbs_energy_of_reaction_ev": -0.646}
{"reaction": "C=Cc1cccc(CCCO)c1 + chlorine, ClCl -> C=Cc1cccc(CCCO)c1Cl + hydrogen chloride, Cl", "reaction_enthalpy_ev": -1.254, "gibbs_energy_of_reaction_ev": -1.212}
{"reaction": "C=Cc1cccc(CCCO)c1 + hydrogen, [H][H] -> CCc1cccc(CCCO)c1", "reaction_enthalpy_ev": -1.216, "gibbs_energy_of_reaction_ev": -0.844}
{"reaction": "C=Cc1cccc(CCCO)c1 + hydrogen chloride, Cl -> CC(Cl)c1cccc(CCCO)c1", "reaction_enthalpy_ev": -0.624, "gibbs_energy_of_reaction_ev": -0.143}
{"reaction": "C=Cc1cccc(CCCO)c1 + nitric acid, O[N+](=O)[O-] -> C=Cc1cccc(CCCO)c1[N+](=O)[O-] + water, O", "reaction_enthalpy_ev": -1.151, "gibbs_energy_of_reaction_ev": -1.084}
{"reaction": "C=Cc1cccc(CCCO)c1 + hydrogen bromide, Br -> CC(Br)c1cccc(CCCO)c1", "reaction_enthalpy_ev": -0.746, "gibbs_energy_of_reaction_ev": -0.255}
{"reaction": "C=CCCCON=O + water, O -> CC(O)CCCON=O", "reaction_enthalpy_ev": -0.521, "gibbs_energy_of_reaction_ev": -0.021}
{"reaction": "C=CCCCON=O + 1,3-butadiene, C=CC=C -> O=NOCCCC1CC=CCC1", "reaction_enthalpy_ev": -1.696, "gibbs_energy_of_reaction_ev": -1.049}
{"reaction": "C=CCCCON=O + hydrogen bromide, Br -> CC(Br)CCCON=O", "reaction_enthalpy_ev": -0.859, "gibbs_energy_of_reaction_ev": -0.373}
{"reaction": "C=CCCCON=O + methane, C -> 1-butene, C=CCC + CCON=O", "reaction_enthalpy_ev": 0.129, "gibbs_energy_of_reaction_ev": 0.022}
{"reaction": "C=CCCCON=O + hydrogen chloride, Cl -> O=NOCCCCCCl", "reaction_enthalpy_ev": -0.619, "gibbs_energy_of_reaction_ev": -0.164}
{"reaction": "C=CCCCON=O + chlorine, ClCl -> C=CCC(Cl)CON=O + hydrogen chloride, Cl", "reaction_enthalpy_ev": -1.287, "gibbs_energy_of_reaction_ev": -1.274}
{"reaction": "C=CCCCON=O + bromine, BrBr -> O=NOCCCC(Br)CBr", "reaction_enthalpy_ev": -1.279, "gibbs_energy_of_reaction_ev": -0.759}
{"reaction": "C=CCCCON=O + water, O -> C=CCCCO + O=NO", "reaction_enthalpy_ev": 0.250, "gibbs_energy_of_reaction_ev": 0.218}
{"reaction": "C=C(C)C(N)(O)COC + hydrogen bromide, Br -> COCC(N)(O)C(C)CBr", "reaction_enthalpy_ev": -0.667, "gibbs_energy_of_reaction_ev": -0.200}
{"reaction": "C=C(C)C(N)(O)COC + chlorine, ClCl -> C=C(C)C(N)(O)C(Cl)OC + hydrogen chloride, Cl", "reaction_enthalpy_ev": -1.388, "gibbs_energy_of_reaction_ev": -1.348}
{"reaction": "C=C(C)C(N)(O)COC + bromine, BrBr -> COCC(N)(O)C(C)(Br)CBr", "reaction_enthalpy_ev": -1.130, "gibbs_energy_of_reaction_ev": -0.600}
{"reaction": "C=C(C)C(N)(O)COC -> C=C(C)C(N)=COC + water, O", "reaction_enthalpy_ev": 0.378, "gibbs_energy_of_reaction_ev": -0.133}
{"reaction": "C=C(C)C(N)(O)COC + hydrogen chloride, Cl -> COCC(N)(O)C(C)(C)Cl", "reaction_enthalpy_ev": -0.691, "gibbs_energy_of_reaction_ev": -0.195}
{"reaction": "C=C(C)C(N)(O)COC + chlorine, ClCl -> C=C(CCl)C(N)(O)COC + hydrogen chloride, Cl", "reaction_enthalpy_ev": -1.190, "gibbs_energy_of_reaction_ev": -1.158}
{"reaction": "C=C(C)C(N)(O)COC + hydrogen bromide, Br -> COCC(N)(O)C(C)(C)Br", "reaction_enthalpy_ev": -0.758, "gibbs_energy_of_reaction_ev": -0.260}
{"reaction": "C=C(C)C(N)(O)COC + 1,3-butadiene, C=CC=C -> COCC(N)(O)C1(C)CC=CCC1", "reaction_enthalpy_ev": -1.621, "gibbs_energy_of_reaction_ev": -0.937}
{"reaction": "C=CCC(CN)CCS(C)(=O)=O + methane, C -> 1-butene, C=CCC + CS(=O)(=O)CCCCN", "reaction_enthalpy_ev": 0.172, "gibbs_energy_of_reaction_ev": 0.088}
{"reaction": "C=CCC(CN)CCS(C)(=O)=O + hydrogen, [H][H] -> CCCC(CN)CCS(C)(=O)=O", "reaction_enthalpy_ev": -1.262, "gibbs_energy_of_reaction_ev": -0.882}
{"reaction": "C=CCC(CN)CCS(C)(=O)=O + hydrogen bromide, Br -> CC(Br)CC(CN)CCS(C)(=O)=O", "reaction_enthalpy_ev": -0.847, "gibbs_energy_of_reaction_ev": -0.366}
{"reaction": "C=CCC(CN)CCS(C)(=O)=O + chlorine, ClCl -> C=CCC(Cl)(CN)CCS(C)(=O)=O + hydrogen chloride, Cl", "reaction_enthalpy_ev": -1.436, "gibbs_energy_of_reaction_ev": -1.365}
{"reaction": "C=CCC(CN)CCS(C)(=O)=O + hydrogen chloride, Cl -> CC(Cl)CC(CN)CCS(C)(=O)=O", "reaction_enthalpy_ev": -0.806, "gibbs_energy_of_reaction_ev": -0.308}
{"reaction": "C=CCC(CN)CCS(C)(=O)=O + bromine, BrBr -> CS(=O)(=O)CCC(CN)CC(Br)CBr", "reaction_enthalpy_ev": -1.286, "gibbs_energy_of_reaction_ev": -0.772}
{"reaction": "C=CCC(CN)CCS(C)(=O)=O + 1,3-butadiene, C=CC=C -> CS(=O)(=O)CCC(CN)CC1CC=CCC1", "reaction_enthalpy_ev": -1.672, "gibbs_energy_of_reaction_ev": -1.022}
{"reaction": "C=CCC(CN)CCS(C)(=O)=O + methane, C -> propene, C=CC + CC(CN)CCS(C)(=O)=O", "reaction_enthalpy_ev": 0.062, "gibbs_energy_of_reaction_ev": -0.018}
{"reaction": "COc1cccc(C=CB(O)O)c1 + hydrogen chloride, Cl -> COc1cccc(CC(Cl)B(O)O)c1", "reaction_enthalpy_ev": -0.490, "gibbs_energy_of_reaction_ev": 0.011}
{"reaction": "COc1cccc(C=CB(O)O)c1 + chlorine, ClCl -> COc1cccc(C=CB(O)O)c1Cl + hydrogen chloride, Cl", "reaction_enthalpy_ev": -1.148, "gibbs_energy_of_reaction_ev": -1.117}
{"reaction": "COc1cccc(C=CB(O)O)c1 + water, O -> COc1cccc(C(O)CB(O)O)c1", "reaction_enthalpy_ev": -0.323, "gibbs_energy_of_reaction_ev": 0.212}
{"reaction": "COc1cccc(C=CB(O)O)c1 + hydrogen, [H][H] -> COc1cccc(CCB(O)O)c1", "reaction_enthalpy_ev": -1.090, "gibbs_energy_of_reaction_ev": -0.685}
{"reaction": "COc1cccc(C=CB(O)O)c1 + hydrogen chloride, Cl -> COc1cccc(C(Cl)CB(O)O)c1", "reaction_enthalpy_ev": -0.503, "gibbs_energy_of_reaction_ev": -0.008}
{"reaction": "COc1cccc(C=CB(O)O)c1 + nitric acid, O[N+](=O)[O-] -> COc1cc(C=CB(O)O)cc([N+](=O)[O-])c1 + water, O", "reaction_enthalpy_ev": -1.339, "gibbs_energy_of_reaction_ev": -1.276}
{"reaction": "COc1cccc(C=CB(O)O)c1 + chlorine, ClCl -> OB(O)C=Cc1cccc(OCCl)c1 + hydrogen chloride, Cl", "reaction_enthalpy_ev": -1.314, "gibbs_energy_of_reaction_ev": -1.279}
{"reaction": "COc1cccc(C=CB(O)O)c1 + nitric acid, O[N+](=O)[O-] -> COc1ccc([N+](=O)[O-])c(C=CB(O)O)c1 + water, O", "reaction_enthalpy_ev": -1.204, "gibbs_energy_of_reaction_ev": -1.129}
{"reaction": "FC(F)(F)c1ccc(Cl)o1 + nitric acid, O[N+](=O)[O-] -> O=[N+]([O-])c1cc(Cl)oc1C(F)(F)F + water, O", "reaction_enthalpy_ev": -0.860, "gibbs_energy_of_reaction_ev": -0.787}
{"reaction": "FC(F)(F)c1ccc(Cl)o1 + chlorine, ClCl -> FC(F)(F)c1cc(Cl)c(Cl)o1 + hydrogen chloride, Cl", "reaction_enthalpy_ev": -1.064, "gibbs_energy_of_reaction_ev": -1.043}
{"reaction": "FC(F)(F)c1ccc(Cl)o1 + methane, C -> Cc1ccc(Cl)o1 + fluoroform, FC(F)F", "reaction_enthalpy_ev": -0.015, "gibbs_energy_of_reaction_ev": -0.093}
{"reaction": "FC(F)(F)c1ccc(Cl)o1 + nitric acid, O[N+](=O)[O-] -> O=[N+]([O-])c1cc(C(F)(F)F)oc1Cl + water, O", "reaction_enthalpy_ev": -0.970, "gibbs_energy_of_reaction_ev": -0.909}
{"reaction": "FC(F)(F)c1ccc(Cl)o1 + chlorine, ClCl -> FC(F)(F)c1oc(Cl)cc1Cl + hydrogen chloride, Cl", "reaction_enthalpy_ev": -0.986, "gibbs_energy_of_reaction_ev": -0.962}
{"reaction": "OC(CC1CO1)OC(F)(F)F + methane, C -> CC(O)OC(F)(F)F + methyloxirane, CC1CO1", "reaction_enthalpy_ev": 0.114, "gibbs_energy_of_reaction_ev": 0.001}
{"reaction": "OC(CC1CO1)OC(F)(F)F -> O=C(CC1CO1)OC(F)(F)F + hydrogen, [H][H]", "reaction_enthalpy_ev": 0.508, "gibbs_energy_of_reaction_ev": 0.104}
{"reaction": "OC(CC1CO1)OC(F)(F)F + chlorine, ClCl -> OC(Cl)(CC1CO1)OC(F)(F)F + hydrogen chloride, Cl", "reaction_enthalpy_ev": -1.210, "gibbs_energy_of_reaction_ev": -1.160}
{"reaction": "OC(CC1CO1)OC(F)(F)F + methane, C -> ethyloxirane, CCC1CO1 + OCOC(F)(F)F", "reaction_enthalpy_ev": 0.390, "gibbs_energy_of_reaction_ev": 0.267}
{"reaction": "OC(CC1CO1)OC(F)(F)F -> FC(F)(F)OC=CC1CO1 + water, O", "reaction_enthalpy_ev": 0.800, "gibbs_energy_of_reaction_ev": 0.274}
{"reaction": "OC(CC1CO1)OC(F)(F)F + water, O -> OCC(O)CC(O)OC(F)(F)F", "reaction_enthalpy_ev": -0.979, "gibbs_energy_of_reaction_ev": -0.510}
{"reaction": "OC(CC1CO1)OC(F)(F)F + chlorine, ClCl -> OC(CC1OC1Cl)OC(F)(F)F + hydrogen chloride, Cl", "reaction_enthalpy_ev": -1.277, "gibbs_energy_of_reaction_ev": -1.242}